**Wheel of single atoms of Cl, Na and O, Na9Cl9O9, calculated**

Start (Å):
O 6.95 0.04 0.10
Na 6.38 2.42 0.10
Cl 5.08 4.38 -0.01
O 3.44 5.99 -0.07
Na 1.16 6.61 -0.01
Cl -1.15 6.65 -0.07
O -3.48 5.96 0.08
Na -5.19 4.39 -0.01
Cl -6.33 2.40 -0.03
O -6.98 -0.02 0.03
Na -6.29 -2.24 -0.15
Cl -5.20 -4.28 0.07
O -3.40 -6.09 0.04
Na -1.06 -6.64 -0.01
Cl 1.17 -6.65 0.02
O 3.38 -6.03 0.09
Na 5.15 -4.30 0.09
Cl 6.34 -2.33 0.04
O -4.68 -0.01 0.06
Na -2.28 -0.02 -0.00
Cl -0.12 0.07 0.02
O 2.39 -0.03 -0.06
Na 4.62 -0.01 0.03
Cl 0.10 -4.64 -0.01
O 0.04 -2.26 0.09
Na 0.04 2.30 -0.09
Cl -0.03 4.62 -0.10

Relaxed: Na9Cl9O9
Energy released: 24.6 eV, ±2%

Heated to 2200 K, 1.5 ps at each temperature: Na9Cl9O6, O2 (oxygen) and O